Conformers, calculated (isolated molecules, atoms numbered as in the SMILES, hydrogens last, machine-learned potential, ±0.004 eV):

C1C[C@@H]2NCO[C@H]2CCN1:

conformer  shape                    relative energy (eV)
1          differs in other angles  0.000
2          differs in other angles  0.066
3          differs in other angles  0.146
4          differs in other angles  0.224

CC(=O)C[C@H]1C=C[C@@H](c2ccc(F)cc2)C=C1:

conformer  shape                                                 relative energy (eV)
1          C1-C2-C4-C5 168°; C2-C4-C5-C6 169°; C7-C8-C9-C10 62°  0.000
2          C1-C2-C4-C5 167°; C2-C4-C5-C6 169°; C7-C8-C9-C10 60°  0.001
3          C1-C2-C4-C5 95°; C2-C4-C5-C6 -67°; C7-C8-C9-C10 81°   0.022

CC(=O)N[C@@H]1CCC(=O)O1:

conformer  shape                                relative energy (eV)
1          C1-C2-N4-C5 170°; C2-N4-C5-C6 54°    0.000
2          C1-C2-N4-C5 -170°; C2-N4-C5-C6 -78°  0.020
3          C1-C2-N4-C5 -174°; C2-N4-C5-C6 -77°  0.023
4          C1-C2-N4-C5 15°; C2-N4-C5-C6 -169°   0.058
5          C1-C2-N4-C5 -174°; C2-N4-C5-C6 -79°  0.060